Reaction enthalpies from bond strengths, computed (gas phase, 298.15 K, bond dissociation enthalpies in kcal/mol, from a machine-learned potential, ±0.6 kcal/mol)

CC(=O)NCC(C)(C)c1cnccc1[Si](C)(C)C + hydrogen sulfide, S -> CC(=O)NCC(C)(C)S + C[Si](C)(C)c1ccncc1: ΔH -3.4 kcal/mol
  broken: C-C in CC(=O)NCC(C)(C)c1cnccc1[Si](C)(C)C 91.9, S-H in hydrogen sulfide, S 90.9
  formed: C-S in CC(=O)NCC(C)(C)S 75.1, C-H in C[Si](C)(C)c1ccncc1 111.1

C(=CC1CC1)Cc1ccccc1 + hydrogen fluoride, F -> FC=CCc1ccccc1 + cyclopropane, C1CC1: ΔH 14.7 kcal/mol
  broken: C-C in C(=CC1CC1)Cc1ccccc1 111.4, F-H in hydrogen fluoride, F 136.3
  formed: C-F in FC=CCc1ccccc1 124.3, C-H in cyclopropane, C1CC1 108.7